Computed positions (Å), relaxed molecules. Atoms in the order of the SMILES, hydrogens last

{"atoms": ["Cl", "C", "C", "C", "C", "C", "N", "C", "C", "C", "C", "C", "C", "H", "H", "H", "H", "H", "H", "H", "H", "H", "H", "H", "H"],
 "positions": [[-4.404, 1.906, 1.27], [-3.028, 0.899, 0.96], [-2.788, 0.449, -0.33], [-1.684, -0.36, -0.572], [-0.826, -0.721, 0.463], [0.342, -1.612, 0.225], [0.9, -1.641, -1.133], [1.708, -1.085, -0.039], [2.022, 0.369, -0.088], [1.353, 1.27, -1.08], [2.8, 0.909, -1.258], [-1.089, -0.257, 1.752], [-2.186, 0.554, 2.008], [-3.457, 0.731, -1.131], [-1.472, -0.711, -1.571], [0.303, -2.557, 0.755], [1.213, -2.575, -1.361], [2.52, -1.71, 0.319], [2.248, 0.803, 0.877], [0.648, 0.81, -1.756], [1.111, 2.272, -0.76], [3.55, 1.661, -1.071], [3.03, 0.209, -2.049], [-0.427, -0.529, 2.564], [-2.389, 0.919, 3.004]]}

Bonds of each atom but hydrogen, with their lengths:
Cl1: C2 1.733
C2: Cl1 1.733, C3 1.387, C13 1.388
C3: C2 1.387, C4 1.390, H14 1.081
C4: C3 1.390, C5 1.392, H15 1.080
C5: C4 1.392, C6 1.488, C12 1.395
C6: C5 1.488, N7 1.468, C8 1.488, H16 1.084
N7: C6 1.468, C8 1.469, H17 1.011
C8: C6 1.488, N7 1.469, C9 1.488, H18 1.085
C9: C8 1.488, C10 1.498, C11 1.505, H19 1.082
C10: C9 1.498, C11 1.502, H20 1.080, H21 1.079
C11: C9 1.505, C10 1.502, H22 1.078, H23 1.081
C12: C5 1.395, C13 1.388, H24 1.082
C13: C2 1.388, C12 1.388, H25 1.080

Aromatic bonds: C2:C3, C2:C13, C3:C4, C4:C5, C5:C12, C12:C13

SMILES: Clc1ccc([C@H]2N[C@H]2C2CC2)cc1

{"atoms": ["C", "S", "C", "C", "O", "C", "C", "N", "O", "H", "H", "H", "H", "H", "H", "H", "H", "H"],
 "positions": [[0.737, -2.409, -1.293], [-0.648, -1.509, -2.012], [0.01, 0.168, -1.89], [0.294, 0.561, -0.454], [1.476, 0.633, -0.084], [-0.829, 0.805, 0.393], [-0.658, 1.154, 1.71], [0.527, 1.292, 2.3], [-1.687, 1.399, 2.542], [0.488, -3.465, -1.351], [0.889, -2.129, -0.253], [1.647, -2.22, -1.859], [-0.752, 0.814, -2.326], [0.933, 0.251, -2.461], [-1.83, 0.688, 0.005], [1.336, 1.124, 1.712], [0.574, 1.564, 3.262], [-2.507, 1.277, 2.057]]}

Bonds of each atom but hydrogen, with their lengths:
C1: S2 1.801, H10 1.087, H11 1.088, H12 1.088
S2: C1 1.801, C3 1.806
C3: S2 1.806, C4 1.516, H13 1.090, H14 1.089
C4: C3 1.516, O5 1.241, C6 1.428
O5: C4 1.241
C6: C4 1.428, C7 1.373, H15 1.080
C7: C6 1.373, N8 1.331, O9 1.346
N8: C7 1.331, H16 1.014, H17 1.001
O9: C7 1.346, H18 0.960

Double bonds: C4=O5, C6=C7

C6=C7 E: C4 and O9 on opposite sides

SMILES: CSCC(=O)/C=C(\N)O

{"atoms": ["C", "C", "O", "C", "N", "C", "S", "N", "P", "C", "C", "H", "H", "H", "H", "H", "H", "H", "H", "H", "H", "H", "H", "H"],
 "positions": [[-3.547, 0.665, -2.656], [-2.329, 0.738, -1.779], [-1.792, 1.783, -1.487], [-1.8, -0.584, -1.267], [-0.652, -0.353, -0.443], [0.022, -1.345, 0.156], [-0.399, -2.952, 0.008], [1.101, -0.973, 0.917], [1.685, 0.622, 1.169], [1.815, 0.626, 2.992], [3.449, 0.388, 0.75], [-3.342, 0.044, -3.527], [-4.368, 0.198, -2.111], [-3.832, 1.664, -2.97], [-2.59, -1.101, -0.714], [-1.558, -1.232, -2.114], [-0.364, 0.611, -0.33], [1.555, -1.775, 1.33], [0.818, 0.617, 3.427], [2.32, 1.539, 3.309], [2.377, -0.233, 3.361], [3.998, 1.292, 1.01], [3.884, -0.455, 1.289], [3.548, 0.22, -0.32]]}

Bonds of each atom but hydrogen, with their lengths:
C1: C2 1.503, H12 1.089, H13 1.090, H14 1.085
C2: C1 1.503, O3 1.211, C4 1.513
O3: C2 1.211
C4: C2 1.513, N5 1.432, H15 1.094, H16 1.094
N5: C4 1.432, C6 1.341, H17 1.012
C6: N5 1.341, S7 1.668, N8 1.372
S7: C6 1.668
N8: C6 1.372, P9 1.717, H18 1.010
P9: N8 1.717, C10 1.828, C11 1.828
C10: P9 1.828, H19 1.088, H20 1.090, H21 1.091
C11: P9 1.828, H22 1.089, H23 1.091, H24 1.088

Double bonds: C2=O3, C6=S7

SMILES: CC(=O)CNC(=S)NP(C)C

{"atoms": ["C", "C", "C", "C", "C", "C", "C", "C", "C", "C", "C", "C", "F", "F", "F", "H", "H", "H", "H", "H", "H", "H", "H", "H", "H", "H"],
 "positions": [[3.304, -0.418, -0.486], [2.304, -0.003, -1.272], [0.928, 0.083, -0.79], [-0.138, 0.485, -1.492], [-1.54, 0.562, -0.952], [-1.683, 0.14, 0.481], [-1.928, -1.193, 0.809], [-2.018, -1.594, 2.138], [-1.861, -0.663, 3.159], [-1.618, 0.669, 2.843], [-1.528, 1.065, 1.512], [2.605, 0.39, -2.693], [1.92, -0.359, -3.569], [3.897, 0.26, -3.0], [2.274, 1.667, -2.933], [3.102, -0.701, 0.537], [4.319, -0.481, -0.842], [0.795, -0.215, 0.243], [-0.026, 0.788, -2.526], [-2.187, -0.051, -1.585], [-1.895, 1.589, -1.071], [-2.047, -1.921, 0.018], [-2.213, -2.63, 2.376], [-1.931, -0.972, 4.192], [-1.498, 1.399, 3.631], [-1.336, 2.103, 1.269]]}

Bonds of each atom but hydrogen, with their lengths:
C1: C2 1.338, H16 1.080, H17 1.077
C2: C1 1.338, C3 1.461, C12 1.505
C3: C2 1.461, C4 1.338, H18 1.083
C4: C3 1.338, C5 1.504, H19 1.083
C5: C4 1.504, C6 1.501, H20 1.093, H21 1.093
C6: C5 1.501, C7 1.394, C11 1.394
C7: C6 1.394, C8 1.391, H22 1.082
C8: C7 1.391, C9 1.391, H23 1.081
C9: C8 1.391, C10 1.390, H24 1.080
C10: C9 1.390, C11 1.392, H25 1.081
C11: C6 1.394, C10 1.392, H26 1.083
C12: C2 1.505, F13 1.341, F14 1.334, F15 1.341
F13: C12 1.341
F14: C12 1.334
F15: C12 1.341

Double bonds: C1=C2, C3=C4
Aromatic bonds: C6:C7, C6:C11, C7:C8, C8:C9, C9:C10, C10:C11

C3=C4 E: C2 and C5 on opposite sides

SMILES: C=C(/C=C/Cc1ccccc1)C(F)(F)F

{"atoms": ["C", "P", "C", "N", "C", "S", "N", "C", "C", "C", "C", "N", "O", "O", "C", "C", "H", "H", "H", "H", "H", "H", "H", "H", "H", "H", "H", "H"],
 "positions": [[-3.801, 1.913, -0.682], [-2.839, 0.841, 0.439], [-3.767, 1.096, 1.99], [-1.471, 1.838, 0.734], [-0.14, 1.525, 0.565], [1.005, 2.677, 0.896], [0.061, 0.253, 0.13], [1.218, -0.468, -0.183], [2.523, 0.022, -0.093], [3.586, -0.802, -0.441], [3.345, -2.095, -0.87], [4.474, -2.95, -1.235], [5.597, -2.474, -1.159], [4.226, -4.092, -1.597], [2.056, -2.602, -0.964], [1.0, -1.783, -0.62], [-3.95, 2.908, -0.26], [-3.283, 2.0, -1.634], [-4.775, 1.456, -0.86], [-3.912, 2.156, 2.202], [-3.229, 0.634, 2.816], [-4.742, 0.617, 1.901], [-1.576, 2.792, 1.054], [-0.794, -0.274, 0.001], [2.7, 1.027, 0.243], [4.602, -0.443, -0.381], [1.899, -3.613, -1.302], [-0.012, -2.16, -0.689]]}

Bonds of each atom but hydrogen, with their lengths:
C1: P2 1.825, H17 1.091, H18 1.087, H19 1.091
P2: C1 1.825, C3 1.825, N4 1.718
C3: P2 1.825, H20 1.091, H21 1.089, H22 1.090
N4: P2 1.718, C5 1.378, H23 1.012
C5: N4 1.378, S6 1.658, N7 1.359
S6: C5 1.658
N7: C5 1.359, C8 1.399, H24 1.013
C8: N7 1.399, C9 1.397, C16 1.403
C9: C8 1.397, C10 1.389, H25 1.074
C10: C9 1.389, C11 1.383, H26 1.079
C11: C10 1.383, N12 1.462, C15 1.388
N12: C11 1.462, O13 1.222, O14 1.223
O13: N12 1.222
O14: N12 1.223
C15: C11 1.388, C16 1.380, H27 1.078
C16: C8 1.403, C15 1.380, H28 1.082

Double bonds: C5=S6, N12=O13
Aromatic bonds: C8:C9, C8:C16, C9:C10, C10:C11, C11:C15, C15:C16

SMILES: CP(C)NC(=S)Nc1ccc([N+](=O)[O-])cc1

{"atoms": ["C", "O", "C", "O", "C", "C", "O", "N", "C", "C", "C", "C", "C", "Cl", "C", "C", "H", "H", "H", "H", "H", "H", "H", "H", "H", "H"],
 "positions": [[-3.165, 0.171, 3.196], [-3.439, -0.025, 1.802], [-2.516, -0.739, 1.152], [-1.522, -1.183, 1.666], [-2.896, -0.932, -0.295], [-1.723, -1.471, -1.08], [-1.707, -2.574, -1.568], [-0.688, -0.537, -1.248], [0.457, -0.843, -0.779], [1.626, 0.023, -0.936], [2.838, -0.366, -0.369], [3.971, 0.426, -0.504], [3.875, 1.614, -1.216], [5.277, 2.609, -1.396], [2.674, 2.022, -1.79], [1.552, 1.225, -1.647], [-3.986, 0.769, 3.572], [-2.219, 0.69, 3.323], [-3.119, -0.787, 3.707], [-3.717, -1.644, -0.348], [-3.228, 0.019, -0.708], [0.607, -1.772, -0.226], [2.895, -1.295, 0.183], [4.914, 0.132, -0.068], [2.633, 2.951, -2.339], [0.608, 1.517, -2.084]]}

Bonds of each atom but hydrogen, with their lengths:
C1: O2 1.434, H17 1.083, H18 1.086, H19 1.087
O2: C1 1.434, C3 1.336
C3: O2 1.336, O4 1.204, C5 1.508
O4: C3 1.204
C5: C3 1.508, C6 1.511, H20 1.088, H21 1.089
C6: C5 1.511, O7 1.206, N8 1.404
O7: C6 1.206
N8: C6 1.404, C9 1.275
C9: N8 1.275, C10 1.463, H22 1.091
C10: C9 1.463, C11 1.393, C16 1.398
C11: C10 1.393, C12 1.389, H23 1.082
C12: C11 1.389, C13 1.388, H24 1.080
C13: C12 1.388, Cl14 1.729, C15 1.392
Cl14: C13 1.729
C15: C13 1.392, C16 1.384, H25 1.080
C16: C10 1.398, C15 1.384, H26 1.080

Double bonds: C3=O4, C6=O7, N8=C9
Aromatic bonds: C10:C11, C10:C16, C11:C12, C12:C13, C13:C15, C15:C16

N8=C9 E: C6 and C10 on opposite sides

SMILES: COC(=O)CC(=O)/N=C/c1ccc(Cl)cc1